# Computed enthalpies of isomers (isolated molecules, 298.15 K)

## C6H4N2O2S (±0.5 kcal/mol)

isomer: enthalpy above the lowest of these (kcal/mol)
CC(=O)Oc1nc(C#N)cs1: 0.0
COC(=O)c1nc(C#N)cs1: 1.3
N#CCc1ccc([N+](=O)[O-])s1: 68.2

## C10H9F3S (±0.6 kcal/mol)

FC(F)(F)C/C=C/c1cccc(S)c1: 0.0
FC(F)(F)c1ccc(/C=C/CS)cc1: 2.8
C=Cc1ccc(SC)cc1C(F)(F)F: 6.6

## C8H15OPS (±0.2 kcal/mol)

C=C[C@H](S/C=C/OC)P(C)C: 0.0
C=C[C@H](S/C=C\OC)P(C)C: 2.3

## C12H12N4O3S2 (±0.3 kcal/mol)

Cc1cc(/C=N/[C@]2(SC(N)=O)CCS2)c2c(O)noc2n1: 0.0
Cc1cc(/C=N\[C@]2(SC(N)=O)CCS2)c2c(O)noc2n1: 13.2